Conformers (computed, isolated molecules, atoms numbered as in the SMILES, hydrogens last, ±0.1 kcal/mol)

**c1cnc2c(c1)CCCCN2**

| conformer | shape | energy above the lowest (kcal/mol) |
| --- | --- | --- |
| 1 | differs in other angles | 0.00 |
| 2 | differs in other angles | 1.53 |
| 3 | differs in other angles | 2.22 |

**C#C[C@@H]1CCN(CN)C(=O)C1**

| conformer | shape | energy above the lowest (kcal/mol) |
| --- | --- | --- |
| 1 | C5-N6-C7-N8 -90°; N6-C7-N8-H20 -62° | 0.00 |
| 2 | C5-N6-C7-N8 92°; N6-C7-N8-H20 -58° | 0.33 |
| 3 | C5-N6-C7-N8 -110°; N6-C7-N8-H20 57° | 0.51 |
| 4 | C5-N6-C7-N8 80°; N6-C7-N8-H20 -165° | 0.64 |
| 5 | C5-N6-C7-N8 -79°; N6-C7-N8-H20 166° | 0.98 |